Addition of hydrogen cyanide to the carbonyl group with C#N by substituent, calculated (isolated molecules, 298.15 K, from a machine-learned potential, ±3 kJ/mol):

substituent,molecule,product,reaction enthalpy (kJ/mol)
nitro,C=C(C)C(O)C(=O)C[N+](=O)[O-],C=C(C)C(O)C(O)(C#N)C[N+](=O)[O-],-52
4-(trifluoromethyl)phenyl,C=C(C)C(O)C(=O)Cc1ccc(C(F)(F)F)cc1,C=C(C)C(O)C(O)(C#N)Cc1ccc(C(F)(F)F)cc1,-42
4-chlorophenyl,C=C(C)C(O)C(=O)Cc1ccc(Cl)cc1,C=C(C)C(O)C(O)(C#N)Cc1ccc(Cl)cc1,-40
ethyl,C=C(C)C(O)C(=O)CCC,C=C(C)C(O)C(O)(C#N)CCC,-38
fluoromethyl,C=C(C)C(O)C(=O)CCF,C=C(C)C(O)C(O)(C#N)CCF,-38
H,C=C(C)C(O)C(C)=O,C=C(C)C(O)C(C)(O)C#N,-37
methyl,C=C(C)C(O)C(=O)CC,C=C(C)C(O)C(O)(C#N)CC,-37
cyclopropyl,C=C(C)C(O)C(=O)CC1CC1,C=C(C)C(O)C(O)(C#N)CC1CC1,-37